**Bonds broken and formed (calculated, isolated molecules, 298.15 K, bond dissociation enthalpies in kJ/mol, ±2 kJ/mol)**

FC(F)c1cnco1 + chloromethane, CCl -> methane, C + FC(F)c1ocnc1Cl; broken H-C in FC(F)c1cnco1 496.0, C-Cl in chloromethane, CCl 349.7; formed H-C in methane, C 438.0, C-Cl in FC(F)c1ocnc1Cl 419.3; ΔH 845.7 - 857.3 = -11.6 kJ/mol